# Conformers, computed (isolated molecules, atoms numbered as in the SMILES, hydrogens last, machine-learned potential, ±0.4 kJ/mol)

## CSCC#Cc1ccncc1

conformer: shape, ΔE (kJ/mol)
- 1: C1-S2-C3-C4 -61°, 0.00
- 2: C1-S2-C3-C4 180°, 5.65

## C[Si](C)(C)C#CCC(N)=O

- 1: C6-C7-C8-N9 0°; C7-C8-N9-H22 180°, 0.00
- 2: C6-C7-C8-N9 -2°; C7-C8-N9-H22 -180°, 0.10
- 3: C6-C7-C8-N9 0°; C7-C8-N9-H22 -180°, 0.21
- 4: C6-C7-C8-N9 1°; C7-C8-N9-H22 -1°, 0.39

## C[Si](C)(C)C#CCCCl

- 1: C6-C7-C8-Cl9 180°, 0.00
- 2: C6-C7-C8-Cl9 66°, 3.79

## C[Si](C)(C)CC#CB(O)O

- 1: C1-Si2-C5-C6 -60°; C7-B8-O9-H22 -180°; C7-B8-O10-H23 1°, 0.00
- 2: C1-Si2-C5-C6 -61°; C7-B8-O9-H22 -1°; C7-B8-O10-H23 1°, 2.03
- 3: C1-Si2-C5-C6 60°; C7-B8-O9-H22 0°; C7-B8-O10-H23 0°, 4.21

## C[Si](C)(C)CC#COc1ccccc1

- 1: C1-Si2-C5-C6 179°; C7-O8-C9-C10 0°, 0.00
- 2: C1-Si2-C5-C6 60°; C7-O8-C9-C10 2°, 0.34
- 3: C1-Si2-C5-C6 -61°; C7-O8-C9-C10 -177°, 1.06
- 4: C1-Si2-C5-C6 -180°; C7-O8-C9-C10 0°, 1.11
- 5: C1-Si2-C5-C6 62°; C7-O8-C9-C10 -179°, 1.11

## C[Si](C)(C)CC#CS(C)(=O)=O

- 1: C1-Si2-C5-C6 179°, 0.00
- 2: C1-Si2-C5-C6 180°, 0.41
- 3: C1-Si2-C5-C6 60°, 2.54